# Computed enthalpies of homolysis (gas phase, 298.15 K, ±1.9 kJ/mol)

## O=C1C=CC=CC1O

bond	radicals formed	enthalpy of homolysis (kJ/mol)
C-H	O=C1C=CC=C[C]1O + hydrogen atom, [H]	237
C-O	O=C1[CH]C=CC=C1 + hydroxyl radical, [OH]	269
O-H	[O]C1C=CC=CC1=O + hydrogen atom, [H]	461
C-H	O=C1C=[C]C=CC1O + hydrogen atom, [H]	463
C-H	O=C1C=CC=[C]C1O + hydrogen atom, [H]	470
C-H	O=C1C=C[C]=CC1O + hydrogen atom, [H]	471
C-H	O=C1[C]=CC=CC1O + hydrogen atom, [H]	476

## CC#CC=CC#N

bond	radicals formed	enthalpy of homolysis (kJ/mol)
C-H	[CH2]C#CC=CC#N + hydrogen atom, [H]	366
C-H	CC#C[C]=CC#N + hydrogen atom, [H]	429
C-H	CC#CC=[C]C#N + hydrogen atom, [H]	455
C-C	methyl radical, [CH3] + [C]#CC=CC#N	534
C-C	[CH]=CC#CC + [C]#N	561
C-C	[C]#CC + [CH]=CC#N	588